# Calculated acidities (gas phase, 298.15 K, from a machine-learned potential, ±0.02 eV)

## NC(O)C[N+](=O)[O-]

ion formed,atom,deprotonation enthalpy (eV)
NC(O)[CH-][N+](=O)[O-],C,14.960
NC([O-])C[N+](=O)[O-],O,15.404
[NH-]C(O)C[N+](=O)[O-],N,15.980

## CS(=O)(=O)CC(=O)Cl

ion formed,atom,deprotonation enthalpy (eV)
CS(=O)(=O)[CH-]C(=O)Cl,C,14.029
[CH2-]S(=O)(=O)CC(=O)Cl,C,15.309

## CC(S)=CN

ion formed,atom,deprotonation enthalpy (eV)
CC([S-])=CN,S,14.939
CC(S)=C[NH-],N,15.853

## Cc1cnc(S)nc1

ion formed,atom,deprotonation enthalpy (eV)
Cc1cnc([S-])nc1,S,14.801

## CC(=O)CCS(N)(=O)=O

ion formed,atom,deprotonation enthalpy (eV)
CC(=O)CCS([NH-])(=O)=O,N,14.817
CC(=O)[CH-]CS(N)(=O)=O,C,14.839
[CH2-]C(=O)CCS(N)(=O)=O,C,15.007
CC(=O)C[CH-]S(N)(=O)=O,C,15.710